Effects of one substituent, calculated (isolated molecules, 298.15 K, ±0.6 kcal/mol)

Bond dissociation enthalpy

substituent: molecule | product | bond dissociation enthalpy (kcal/mol)
- formyl: NC(=O)C(Br)CCC=O | NC(=O)[CH]CCC=O + [Br] | 63.8
- acetamido: CC(=O)NCCC(Br)C(N)=O | CC(=O)NCC[CH]C(N)=O + [Br] | 63.8
- 4-cyanophenyl: N#Cc1ccc(CCC(Br)C(N)=O)cc1 | N#Cc1ccc(CC[CH]C(N)=O)cc1 + [Br] | 64.7
- cyclobutyl: NC(=O)C(Br)CCC1CCC1 | NC(=O)[CH]CCC1CCC1 + [Br] | 64.8
- 2-furyl: NC(=O)C(Br)CCc1ccco1 | NC(=O)[CH]CCc1ccco1 + [Br] | 64.8
- phenyl: NC(=O)C(Br)CCc1ccccc1 | NC(=O)[CH]CCc1ccccc1 + [Br] | 65.0
- H: CCC(Br)C(N)=O | CC[CH]C(N)=O + [Br] | 65.0
- dimethylamino: CN(C)CCC(Br)C(N)=O | CN(C)CC[CH]C(N)=O + [Br] | 65.1

Deprotonation enthalpy

substituent: molecule | product | deprotonation enthalpy (kcal/mol)
- nitro: O=C1CC([N+](=O)[O-])CCN1C(F)(F)F | O=C1C[C-]([N+](=O)[O-])CCN1C(F)(F)F | 342.3
- formyl: O=CC1CCN(C(F)(F)F)C(=O)C1 | O=C[C-]1CCN(C(F)(F)F)C(=O)C1 | 347.8
- acetyl: CC(=O)C1CCN(C(F)(F)F)C(=O)C1 | CC(=O)[C-]1CCN(C(F)(F)F)C(=O)C1 | 352.5
- carboxy: O=C(O)C1CCN(C(F)(F)F)C(=O)C1 | O=C(O)[C-]1CCN(C(F)(F)F)C(=O)C1 | 353.0
- methylsulfonyl: CS(=O)(=O)C1CCN(C(F)(F)F)C(=O)C1 | CS(=O)(=O)[C-]1CCN(C(F)(F)F)C(=O)C1 | 354.1
- methoxycarbonyl: COC(=O)C1CCN(C(F)(F)F)C(=O)C1 | COC(=O)[C-]1CCN(C(F)(F)F)C(=O)C1 | 356.2
- cyano: N#CC1CCN(C(F)(F)F)C(=O)C1 | N#C[C-]1CCN(C(F)(F)F)C(=O)C1 | 357.2
- carbamoyl: NC(=O)C1CCN(C(F)(F)F)C(=O)C1 | NC(=O)[C-]1CCN(C(F)(F)F)C(=O)C1 | 359.9

substituent: molecule | product | deprotonation enthalpy (kcal/mol)
- formyl: CC(=O)NCC(=O)N(C)CC=O | CC(=O)NCC(=O)N(C)[CH-]C=O | 337.1
- nitro: CC(=O)NCC(=O)N(C)C[N+](=O)[O-] | CC(=O)NCC(=O)N(C)[CH-][N+](=O)[O-] | 339.7
- acetyl: CC(=O)CN(C)C(=O)CNC(C)=O | CC(=O)[CH-]N(C)C(=O)CNC(C)=O | 340.2
- carboxy: CC(=O)NCC(=O)N(C)CC(=O)O | CC(=O)NCC(=O)N(C)[CH-]C(=O)O | 347.8
- carbamoyl: CC(=O)NCC(=O)N(C)CC(N)=O | CC(=O)NCC(=O)N(C)[CH-]C(N)=O | 350.3
- cyano: CC(=O)NCC(=O)N(C)CC#N | CC(=O)NCC(=O)N(C)[CH-]C#N | 350.8
- methoxycarbonyl: COC(=O)CN(C)C(=O)CNC(C)=O | COC(=O)[CH-]N(C)C(=O)CNC(C)=O | 350.9
- methylsulfonyl: CC(=O)NCC(=O)N(C)CS(C)(=O)=O | CC(=O)NCC(=O)N(C)[CH-]S(C)(=O)=O | 351.5